# Calculated torsional profiles (gas phase, the rest relaxed at each angle, atoms numbered as in the SMILES, hydrogens last, machine-learned potential, ±0.1 kcal/mol)

## FC(F)(F)c1ccc(-c2ccccc2)cc1

F1-C2-C5-C6 angle (degrees)	torsional energy (kcal/mol)
0	0.0
60	0.0
120	0.0
180	0.0
240	0.0
300	0.0

## O=c1cc(C(F)(F)F)cc[nH]1

C3-C4-C5-F6 angle (degrees)	torsional energy (kcal/mol)
0	0.0
60	1.1
120	0.0
180	1.1
240	0.0
300	1.1

## COC[C@@H](C)Br

C1-O2-C3-C4 angle (degrees)	torsional energy (kcal/mol)
0	6.5
60	2.5
120	1.0
180	0.0
240	2.6
300	0.8

## CC(=N)CC(C)=O

C1-C2-C4-C5 angle (degrees)	torsional energy (kcal/mol)
0	3.8
60	0.6
120	1.2
180	1.2
240	1.2
300	0.6

## Cc1cc(CN)[nH]n1

C3-C4-C5-N6 angle (degrees)	torsional energy (kcal/mol)
0	0.2
60	0.3
120	0.4
180	0.8
240	0.4
300	0.3

## CC(=O)/C=C/c1ccc(Cl)cc1

C4-C5-C6-C7 angle (degrees)	torsional energy (kcal/mol)
0	0.0
60	2.7
120	2.7
180	0.0
240	2.7
300	2.7